Computed conformers of NC[C@H]1CCC[C@H](F)O1 (isolated molecules, atoms numbered as in the SMILES, hydrogens last, machine-learned potential, ±0.1 kcal/mol)

conformer: shape | relative energy (kcal/mol)
- 1: H10-N1-C2-C3 -63°; N1-C2-C3-C4 179°; C2 on C3 equatorial; F8 on C7 axial | 0.00
- 2: H10-N1-C2-C3 58°; N1-C2-C3-C4 175°; C2 on C3 equatorial; F8 on C7 axial | 0.28
- 3: H10-N1-C2-C3 178°; N1-C2-C3-C4 -59°; C2 on C3 equatorial; F8 on C7 axial | 0.30
- 4: H10-N1-C2-C3 -55°; N1-C2-C3-C4 -62°; C2 on C3 equatorial; F8 on C7 axial | 0.63
- 5: H10-N1-C2-C3 75°; N1-C2-C3-C4 66°; C2 on C3 equatorial; F8 on C7 axial | 1.11